Bonds broken and formed (computed, isolated molecules, 298.15 K, bond dissociation enthalpies in kcal/mol, ±0.5 kcal/mol)

CP(C)C(O)(C#N)CB(O)O + hydrogen bromide, Br → OB(O)CBr + CP(C)C(O)C#N
Broken: C-C in CP(C)C(O)(C#N)CB(O)O 72.8, Br-H in hydrogen bromide, Br 87.2
Formed: C-Br in OB(O)CBr 67.8, C-H in CP(C)C(O)C#N 83.0
ΔH = 160.0 - 150.8 = 9.2 kcal/mol

CP(C)C(O)(C#N)Cc1ccncc1 + hydrogen bromide, Br → Brc1ccncc1 + CP(C)C(C)(O)C#N
Broken: C-C in CP(C)C(O)(C#N)Cc1ccncc1 103.4, Br-H in hydrogen bromide, Br 87.2
Formed: C-Br in Brc1ccncc1 81.0, C-H in CP(C)C(C)(O)C#N 101.5
ΔH = 190.6 - 182.5 = 8.1 kcal/mol

CP(C)CC(O)(O)C#N + hydrogen, [H][H] → CP(C)C + N#CC(O)O
Broken: C-C in CP(C)CC(O)(O)C#N 79.2, H-H in hydrogen, [H][H] 104.1
Formed: C-H in CP(C)C 97.4, C-H in N#CC(O)O 88.8
ΔH = 183.3 - 186.2 = -2.9 kcal/mol